**Calculated reaction enthalpies from bond strengths (isolated molecules, 298.15 K, bond dissociation enthalpies in kJ/mol, ±2 kJ/mol)**

Sc1ccncc1 + chlorine, ClCl -> Sc1ccncc1Cl + hydrogen chloride, Cl
Broken: C-H in Sc1ccncc1 474, Cl-Cl in chlorine, ClCl 242
Formed: C-Cl in Sc1ccncc1Cl 406, H-Cl in hydrogen chloride, Cl 431
ΔH = 716 - 837 = -121 kJ/mol

Nc1cc(F)nc(S)c1 + hydrogen chloride, Cl -> NCl + Fc1cccc(S)n1
Broken: N-C in Nc1cc(F)nc(S)c1 451, Cl-H in hydrogen chloride, Cl 431
Formed: N-Cl in NCl 256, C-H in Fc1cccc(S)n1 473
ΔH = 882 - 729 = 153 kJ/mol

CC(=O)c1cnccn1 + hydrogen peroxide, OO -> water, O + CC(=O)c1cnc(O)cn1
Broken: H-C in CC(=O)c1cnccn1 451, O-O in hydrogen peroxide, OO 210
Formed: H-O in water, O 496, C-O in CC(=O)c1cnc(O)cn1 483
ΔH = 661 - 979 = -318 kJ/mol